## Proton affinities of COC(=O)c1cccc(C(=O)CC(N)=O)c1, calculated (isolated molecules, 298.15 K, machine-learned potential, ±0.6 kcal/mol)

ion formed,atom,proton affinity (kcal/mol)
COC(=O)c1cccc(C(=O)CC(N)=[OH+])c1,O,219.5
COC(=[OH+])c1cccc(C(=O)CC(N)=O)c1,O,210.2